Computed dissociation curves (gas phase, molecules kept rigid in the shapes that they have in contact, zero with the same shapes far apart, from a machine-learned potential, ±0.4 kJ/mol)

O=C=O and c1ccc2ccccc2c1, C···C

| distance (Å) | energy (kJ/mol) |
| --- | --- |
| 2.80 | -5 |
| 3.00 | -11 |
| 3.20 | -13 |
| 3.40 | -12 |
| 3.60 | -11 |
| 3.90 | -8 |
| 4.20 | -6 |
| 4.70 | -4 |
| 5.20 | -2 |
| 6.20 | -1 |
| 7.20 | 0 |
| 9.20 | 0 |

C[C@@H](C=O)CO and CS, C···S

| distance (Å) | energy (kJ/mol) |
| --- | --- |
| 2.95 | -8 |
| 3.15 | -15 |
| 3.35 | -17 |
| 3.55 | -16 |
| 3.75 | -14 |
| 4.05 | -11 |
| 4.35 | -8 |
| 4.85 | -5 |
| 5.35 | -3 |
| 6.35 | -1 |
| 7.35 | -1 |
| 9.35 | 0 |